Conformers (calculated, gas phase, atoms numbered as in the SMILES, hydrogens last, from a machine-learned potential, ±0.004 eV)

C[Si](C)(CNC(=O)[C@@H]1NCC[C@@H]2CCCC[C@H]21)[C@@H]1C[C@H](S)CCN1:

conformer	shape	relative energy (eV)
1	C1-Si2-C4-N5 -178°; Si2-C4-N5-C6 -93°; C4-N5-C6-O7 -6°; N5-C6-C8-N9 -116°; C1-Si2-C18-C19 54°; hydrogen bond N24-H···O7 2.09 Å	0.000
2	C1-Si2-C4-N5 178°; Si2-C4-N5-C6 89°; C4-N5-C6-O7 3°; N5-C6-C8-N9 -132°; C1-Si2-C18-C19 43°	0.057
3	C1-Si2-C4-N5 33°; Si2-C4-N5-C6 148°; C4-N5-C6-O7 -6°; N5-C6-C8-N9 -119°; C1-Si2-C18-C19 -70°	0.130
4	C1-Si2-C4-N5 179°; Si2-C4-N5-C6 87°; C4-N5-C6-O7 2°; N5-C6-C8-N9 -36°; C1-Si2-C18-C19 166°	0.133
5	C1-Si2-C4-N5 -64°; Si2-C4-N5-C6 88°; C4-N5-C6-O7 0°; N5-C6-C8-N9 -130°; C1-Si2-C18-C19 168°	0.153

C[Si](C)(CNC(=O)c1nccnn1)c1nnn[nH]1:

conformer	shape	relative energy (eV)
1	C1-Si2-C4-N5 -170°; Si2-C4-N5-C6 -95°; C4-N5-C6-O7 1°; N5-C6-C8-N9 -180°; C1-Si2-C14-N15 56°; hydrogen bond N18-H···O7 1.84 Å	0.000
2	C1-Si2-C4-N5 29°; Si2-C4-N5-C6 83°; C4-N5-C6-O7 0°; N5-C6-C8-N9 -179°; C1-Si2-C14-N15 86°; hydrogen bond N18-H···O7 1.84 Å	0.005
3	C1-Si2-C4-N5 -52°; Si2-C4-N5-C6 -97°; C4-N5-C6-O7 1°; N5-C6-C8-N9 -3°; C1-Si2-C14-N15 -59°; hydrogen bond N18-H···O7 1.86 Å	0.080
4	C1-Si2-C4-N5 -165°; Si2-C4-N5-C6 -93°; C4-N5-C6-O7 0°; N5-C6-C8-N9 -1°; C1-Si2-C14-N15 52°; hydrogen bond N18-H···O7 1.84 Å	0.080
5	C1-Si2-C4-N5 153°; Si2-C4-N5-C6 82°; C4-N5-C6-O7 0°; N5-C6-C8-N9 2°; C1-Si2-C14-N15 -36°; hydrogen bond N18-H···O7 1.85 Å	0.082

C[Si](C)(CNC(=O)c1ncsn1)c1ccc[nH]1:

conformer	shape	relative energy (eV)
1	C1-Si2-C4-N5 -136°; Si2-C4-N5-C6 -63°; C4-N5-C6-O7 0°; N5-C6-C8-N9 -179°; C1-Si2-C13-C14 11°; hydrogen bond N17-H···O7 1.95 Å	0.000
2	C1-Si2-C4-N5 48°; Si2-C4-N5-C6 100°; C4-N5-C6-O7 1°; N5-C6-C8-N9 0°; C1-Si2-C13-C14 62°; hydrogen bond N17-H···O7 1.90 Å	0.015
3	C1-Si2-C4-N5 179°; Si2-C4-N5-C6 -101°; C4-N5-C6-O7 0°; N5-C6-C8-N9 0°; C1-Si2-C13-C14 78°; hydrogen bond N17-H···O7 1.95 Å	0.015
4	C1-Si2-C4-N5 41°; Si2-C4-N5-C6 97°; C4-N5-C6-O7 1°; N5-C6-C8-N9 1°; C1-Si2-C13-C14 73°; hydrogen bond N17-H···O7 1.89 Å	0.016
5	C1-Si2-C4-N5 136°; Si2-C4-N5-C6 52°; C4-N5-C6-O7 3°; N5-C6-C8-N9 168°; C1-Si2-C13-C14 -8°; hydrogen bond N17-H···O7 2.08 Å	0.031

C[Si](C)(CNCOC(F)(F)F)[C@@](N)(Br)c1nnc(CN)c(Cl)n1:

conformer	shape	relative energy (eV)
1	C1-Si2-C4-N5 -18°; Si2-C4-N5-C6 -85°; C4-N5-C6-O7 63°; N5-C6-O7-C8 -159°; C6-O7-C8-F9 -176°	0.000
2	C1-Si2-C4-N5 50°; Si2-C4-N5-C6 175°; C4-N5-C6-O7 172°; N5-C6-O7-C8 -93°; C6-O7-C8-F9 178°	0.134
3	C1-Si2-C4-N5 -69°; Si2-C4-N5-C6 164°; C4-N5-C6-O7 -110°; N5-C6-O7-C8 77°; C6-O7-C8-F9 53°	0.180
4	C1-Si2-C4-N5 -48°; Si2-C4-N5-C6 -177°; C4-N5-C6-O7 173°; N5-C6-O7-C8 164°; C6-O7-C8-F9 55°	0.187
5	C1-Si2-C4-N5 176°; Si2-C4-N5-C6 173°; C4-N5-C6-O7 61°; N5-C6-O7-C8 -165°; C6-O7-C8-F9 64°	0.202

C[Si](C)(CNN)Oc1noc(F)c1S(=O)(=O)c1nnoc1Br:

conformer	shape	relative energy (eV)
1	C1-Si2-C4-N5 -149°; Si2-C4-N5-N6 -63°; C4-N5-N6-H32 -89°; C1-Si2-O7-C8 75°; Si2-O7-C8-N9 -39°; hydrogen bond N6-H···O16 2.18 Å	0.000
2	C1-Si2-C4-N5 171°; Si2-C4-N5-N6 179°; C4-N5-N6-H32 -154°; C1-Si2-O7-C8 96°; Si2-O7-C8-N9 -30°	0.007
3	C1-Si2-C4-N5 -84°; Si2-C4-N5-N6 71°; C4-N5-N6-H32 -96°; C1-Si2-O7-C8 161°; Si2-O7-C8-N9 39°; hydrogen bond N6-H···O15 2.24 Å	0.021
4	C1-Si2-C4-N5 170°; Si2-C4-N5-N6 177°; C4-N5-N6-H32 -33°; C1-Si2-O7-C8 42°; Si2-O7-C8-N9 5°	0.036
5	C1-Si2-C4-N5 77°; Si2-C4-N5-N6 -177°; C4-N5-N6-H32 85°; C1-Si2-O7-C8 179°; Si2-O7-C8-N9 13°	0.063

C[Si](C)(CNN)c1c(C(=O)O)ccnc1C(=O)O:

conformer	shape	relative energy (eV)
1	C1-Si2-C4-N5 -109°; Si2-C4-N5-N6 175°; C4-N5-N6-H28 -164°; C1-Si2-C7-C8 31°; C7-C8-C9-O10 -136°	0.000
2	C1-Si2-C4-N5 -92°; Si2-C4-N5-N6 -177°; C4-N5-N6-H28 85°; C1-Si2-C7-C8 -24°; C7-C8-C9-O10 142°; hydrogen bond O18-H···N14 2.00 Å	0.010
3	C1-Si2-C4-N5 -160°; Si2-C4-N5-N6 -41°; C4-N5-N6-H28 164°; C1-Si2-C7-C8 86°; C7-C8-C9-O10 -84°; hydrogen bond O18-H···N14 1.95 Å	0.075
4	C1-Si2-C4-N5 -47°; Si2-C4-N5-N6 -176°; C4-N5-N6-H28 -84°; C1-Si2-C7-C8 15°; C7-C8-C9-O10 -133°; hydrogen bond O18-H···N14 1.93 Å	0.092
5	C1-Si2-C4-N5 -73°; Si2-C4-N5-N6 171°; C4-N5-N6-H28 79°; C1-Si2-C7-C8 -20°; C7-C8-C9-O10 138°; hydrogen bond O18-H···N14 1.93 Å	0.138